**Reaction energies, computed (isolated molecules, 298.15 K, machine-learned potential, ±0.6 kcal/mol)**

reaction,type,heat of reaction (kcal/mol),ΔG (kcal/mol)
N#CC(N)C(=O)OCCl + Cl -> COC(=O)C(N)C#N + ClCl,reverse of the chlorination of a saturated carbon,26.9,26.3
COC(C)(O)c1ccncc1C(C)(C)C -> CC(=O)c1ccncc1C(C)(C)C + CO,reverse of the addition of methanol to the carbonyl group,2.7,-11.2
C=CC1(C)CCCNC1 -> C#CC1(C)CCCNC1 + [H][H],reverse of the hydrogenation of the C#C bond to C=C,38.5,29.2
CO + CSc1ncccc1C -> CSc1ncccc1CO + C,reverse of the exchange of groups with methane,-4.1,-1.9
CCCOC + C[N+](C)(C)[O-] -> COCCC[N+](C)(C)[O-] + C,reverse of the exchange of groups with methane,-5.0,-3.4
CC(C)C(Cl)N=CS(C)=O + Cl -> CC(C)CN=CS(C)=O + ClCl,reverse of the chlorination of a saturated carbon,29.6,28.9
CSCC(=O)ON=Cc1ccnc([N+](=O)[O-])c1 + O -> CSCC(=O)ON=Cc1ccncc1 + O[N+](=O)[O-],reverse of the nitration of the aromatic ring with nitric acid,28.0,26.3
COC(Cl)c1ccncc1 + Cl -> COCc1ccncc1 + ClCl,reverse of the chlorination of a saturated carbon,32.8,31.9
COc1[nH]nc(N)c1Cl + Cl -> COc1cc(N)n[nH]1 + ClCl,reverse of the chlorination of the aromatic ring,24.3,24.0
Cc1ccc(Cl)cc1 + ClCCCBr -> Clc1ccc(C(Cl)CCBr)cc1 + C,reverse of the exchange of groups with methane,-4.2,-0.7
SN1CC=CCC1 + Cl -> SN1CCC(Cl)CC1,reverse of the loss of hydrogen chloride,-16.8,-5.6
CC(c1cn[nH]n1)S(C)=O + O -> CSC(C)c1cn[nH]n1 + OO,reverse of the oxidation of the sulfur atom with hydrogen peroxide,53.3,51.5